**Calculated conformers (gas phase, atoms numbered as in the SMILES, hydrogens last, ±0.1 kcal/mol)**

**C=C/C=C(\C)CC#N**

conformer: shape | relative energy (kcal/mol)
- 1: C1-C2-C3-C4 180°; C3-C4-C6-C7 0° | 0.00
- 2: C1-C2-C3-C4 -179°; C3-C4-C6-C7 -121° | 0.19
- 3: C1-C2-C3-C4 -43°; C3-C4-C6-C7 -1° | 2.97
- 4: C1-C2-C3-C4 -42°; C3-C4-C6-C7 119° | 3.20

**C=C/C=C(/C)CC(C)=O**

- 1: C1-C2-C3-C4 -177°; C3-C4-C6-C7 100°; C4-C6-C7-C8 -86° | 0.00
- 2: C1-C2-C3-C4 -179°; C3-C4-C6-C7 -75°; C4-C6-C7-C8 -58° | 0.76
- 3: C1-C2-C3-C4 -180°; C3-C4-C6-C7 -105°; C4-C6-C7-C8 174° | 1.05
- 4: C1-C2-C3-C4 46°; C3-C4-C6-C7 -104°; C4-C6-C7-C8 -171° | 2.98
- 5: C1-C2-C3-C4 45°; C3-C4-C6-C7 -102°; C4-C6-C7-C8 173° | 3.01

**C=C/C=C(\C)CF**

- 1: C1-C2-C3-C4 179°; C3-C4-C6-F7 124° | 0.00
- 2: C1-C2-C3-C4 39°; C3-C4-C6-F7 -122° | 3.01

**C=C/C=C(/C)COC**

- 1: C1-C2-C3-C4 180°; C3-C4-C6-O7 -119°; C4-C6-O7-C8 70° | 0.00
- 2: C1-C2-C3-C4 -180°; C3-C4-C6-O7 -121°; C4-C6-O7-C8 -177° | 0.50
- 3: C1-C2-C3-C4 -178°; C3-C4-C6-O7 -62°; C4-C6-O7-C8 -62° | 1.32
- 4: C1-C2-C3-C4 40°; C3-C4-C6-O7 -97°; C4-C6-O7-C8 -179° | 2.73
- 5: C1-C2-C3-C4 -43°; C3-C4-C6-O7 -135°; C4-C6-O7-C8 70° | 2.86

**C=C/C=C(\C)COC**

- 1: C1-C2-C3-C4 180°; C3-C4-C6-O7 -125°; C4-C6-O7-C8 67° | 0.00
- 2: C1-C2-C3-C4 -179°; C3-C4-C6-O7 -123°; C4-C6-O7-C8 -177° | 0.54
- 3: C1-C2-C3-C4 180°; C3-C4-C6-O7 -1°; C4-C6-O7-C8 -180° | 0.78
- 4: C1-C2-C3-C4 180°; C3-C4-C6-O7 11°; C4-C6-O7-C8 81° | 1.02
- 5: C1-C2-C3-C4 40°; C3-C4-C6-O7 126°; C4-C6-O7-C8 -68° | 3.06

**C=C/C=C(/C)Cc1ccccc1**

- 1: C1-C2-C3-C4 178°; C3-C4-C6-C7 -106°; C4-C6-C7-C8 -120° | 0.00
- 2: C1-C2-C3-C4 180°; C3-C4-C6-C7 110°; C4-C6-C7-C8 -55° | 0.01
- 3: C1-C2-C3-C4 39°; C3-C4-C6-C7 -105°; C4-C6-C7-C8 -152° | 2.73